Calculated electron affinities of radicals (isolated molecules, 298.15 K, ±1.9 kJ/mol)

| radical | anion | electron affinity (kJ/mol) |
| --- | --- | --- |
| [CH2]C(=O)C(=O)CBr | [CH2-]C(=O)C(=O)CBr | 257 |
| CC(=O)C(=O)[CH]Br | CC(=O)C(=O)[CH-]Br | 251 |
| [CH2]C(=O)C(=O)CC(C)C | [CH2-]C(=O)C(=O)CC(C)C | 226 |
| CC(=O)C(=O)[CH]C(C)C | CC(=O)C(=O)[CH-]C(C)C | 215 |